**Enthalpies of homolysis, calculated (isolated molecules, 298.15 K, some bonds left out, machine-learned potential, ±0.02 eV)**

NC(=O)c1cc(S)on1:

{"bond": "S-H", "radicals_formed": "NC(=O)c1cc([S])on1 + hydrogen atom ([H])", "enthalpy_of_homolysis_ev": 3.426}
{"bond": "C-S", "radicals_formed": "NC(=O)c1c[c]on1 + sulfanyl radical ([SH])", "enthalpy_of_homolysis_ev": 4.064}
{"bond": "C-N", "radicals_formed": "amino radical ([NH2]) + O=[C]c1cc(S)on1", "enthalpy_of_homolysis_ev": 4.505}

NCc1cc(-c2ccccc2)on1:

{"bond": "C-N", "radicals_formed": "amino radical ([NH2]) + [CH2]c1cc(-c2ccccc2)on1", "enthalpy_of_homolysis_ev": 3.322}
{"bond": "C-H", "radicals_formed": "N[CH]c1cc(-c2ccccc2)on1 + hydrogen atom ([H])", "enthalpy_of_homolysis_ev": 3.626}
{"bond": "N-H", "radicals_formed": "[NH]Cc1cc(-c2ccccc2)on1 + hydrogen atom ([H])", "enthalpy_of_homolysis_ev": 4.360}
{"bond": "C-C", "radicals_formed": "[CH2]N + [c]1cc(-c2ccccc2)on1", "enthalpy_of_homolysis_ev": 4.406}
{"bond": "C-H", "radicals_formed": "NCc1cc(-c2c[c]ccc2)on1 + hydrogen atom ([H])", "enthalpy_of_homolysis_ev": 4.897}
{"bond": "C-H", "radicals_formed": "NCc1cc(-c2[c]cccc2)on1 + hydrogen atom ([H])", "enthalpy_of_homolysis_ev": 4.900}
{"bond": "C-H", "radicals_formed": "NCc1cc(-c2cc[c]cc2)on1 + hydrogen atom ([H])", "enthalpy_of_homolysis_ev": 4.902}
{"bond": "C-H", "radicals_formed": "NCc1[c]c(-c2ccccc2)on1 + hydrogen atom ([H])", "enthalpy_of_homolysis_ev": 5.242}
{"bond": "C-C", "radicals_formed": "NCc1c[c]on1 + phenyl radical ([c]1ccccc1)", "enthalpy_of_homolysis_ev": 5.466}